Conformers, computed (gas phase, atoms numbered as in the SMILES, hydrogens last, machine-learned potential, ±0.1 kcal/mol)

Oc1ccccc1Oc1cc2ccc3cnccc3c2cn1:

conformer	shape	energy above the lowest (kcal/mol)
1	H23-O1-C2-C3 145°; C6-C7-O8-C9 -117°; C7-O8-C9-C10 147°; hydrogen bond O1-H···N22 1.82 Å	0.00
2	H23-O1-C2-C3 144°; C6-C7-O8-C9 -114°; C7-O8-C9-C10 146°; hydrogen bond O1-H···N22 1.84 Å	0.01
3	H23-O1-C2-C3 -179°; C6-C7-O8-C9 -64°; C7-O8-C9-C10 159°	1.00

Oc1cccnc1CCC[C@H]1CCO[C@H]2CSCC[C@H]12:

conformer	shape	energy above the lowest (kcal/mol)
1	H21-O1-C2-C3 2°; N6-C7-C8-C9 96°; C7-C8-C9-C10 179°; C8-C9-C10-C11 176°; C9-C10-C11-C12 -71°; C10 on C11 equatorial; C16 on C15 equatorial; C19 on C20 equatorial; O14 on C15 equatorial; C11 on C20 equatorial	0.00
2	H21-O1-C2-C3 -1°; N6-C7-C8-C9 -97°; C7-C8-C9-C10 179°; C8-C9-C10-C11 172°; C9-C10-C11-C12 57°; C10 on C11 equatorial; C16 on C15 equatorial; C19 on C20 equatorial; O14 on C15 equatorial; C11 on C20 equatorial	0.21
3	H21-O1-C2-C3 -179°; N6-C7-C8-C9 -96°; C7-C8-C9-C10 178°; C8-C9-C10-C11 174°; C9-C10-C11-C12 56°; C10 on C11 equatorial; C16 on C15 equatorial; C19 on C20 equatorial; O14 on C15 equatorial; C11 on C20 equatorial	0.26
4	H21-O1-C2-C3 1°; N6-C7-C8-C9 -42°; C7-C8-C9-C10 -64°; C8-C9-C10-C11 175°; C9-C10-C11-C12 138°; C10 on C11 equatorial; C16 on C15 equatorial; C19 on C20 equatorial; O14 on C15 equatorial; C11 on C20 equatorial	0.62
5	H21-O1-C2-C3 -178°; N6-C7-C8-C9 -102°; C7-C8-C9-C10 63°; C8-C9-C10-C11 178°; C9-C10-C11-C12 136°; C10 on C11 equatorial; C16 on C15 equatorial; C19 on C20 equatorial; O14 on C15 equatorial; C11 on C20 equatorial	1.36

Oc1cccnc1CCC[C@H]1CCO[C@H]2CSCC[C@@H]12:

conformer	shape	energy above the lowest (kcal/mol)
1	H21-O1-C2-C3 -178°; N6-C7-C8-C9 -102°; C7-C8-C9-C10 63°; C8-C9-C10-C11 -177°; C9-C10-C11-C12 178°; C10 on C11 equatorial; C16 on C15 equatorial; C19 on C20 axial; O14 on C15 axial; C11 on C20 equatorial	0.00
2	H21-O1-C2-C3 179°; N6-C7-C8-C9 95°; C7-C8-C9-C10 -179°; C8-C9-C10-C11 176°; C9-C10-C11-C12 70°; C10 on C11 equatorial; C16 on C15 equatorial; C19 on C20 axial; O14 on C15 axial; C11 on C20 equatorial	0.40
3	H21-O1-C2-C3 180°; N6-C7-C8-C9 13°; C7-C8-C9-C10 71°; C8-C9-C10-C11 -177°; C9-C10-C11-C12 -37°; C10 on C11 equatorial; C16 on C15 equatorial; C19 on C20 axial; O14 on C15 axial; C11 on C20 equatorial	1.71
4	H21-O1-C2-C3 -178°; N6-C7-C8-C9 -17°; C7-C8-C9-C10 -70°; C8-C9-C10-C11 -180°; C9-C10-C11-C12 175°	3.31
5	H21-O1-C2-C3 1°; N6-C7-C8-C9 92°; C7-C8-C9-C10 -179°; C8-C9-C10-C11 174°; C9-C10-C11-C12 65°	4.39

Oc1cccnc1CCC[C@H]1CCO[C@@H]2CSCC[C@H]12:

conformer	shape	energy above the lowest (kcal/mol)
1	H21-O1-C2-C3 -2°; N6-C7-C8-C9 -102°; C7-C8-C9-C10 56°; C8-C9-C10-C11 57°; C9-C10-C11-C12 64°	0.00
2	H21-O1-C2-C3 179°; N6-C7-C8-C9 12°; C7-C8-C9-C10 71°; C8-C9-C10-C11 -167°; C9-C10-C11-C12 -57°	0.37
3	H21-O1-C2-C3 -180°; N6-C7-C8-C9 3°; C7-C8-C9-C10 180°; C8-C9-C10-C11 176°; C9-C10-C11-C12 61°	0.39
4	H21-O1-C2-C3 178°; N6-C7-C8-C9 15°; C7-C8-C9-C10 70°; C8-C9-C10-C11 -178°; C9-C10-C11-C12 73°	0.68
5	H21-O1-C2-C3 178°; N6-C7-C8-C9 96°; C7-C8-C9-C10 179°; C8-C9-C10-C11 176°; C9-C10-C11-C12 69°	0.82

Oc1cccnc1CCC[C@H]1CCO[C@@H]2CSCC[C@@H]12:

conformer	shape	energy above the lowest (kcal/mol)
1	H21-O1-C2-C3 -1°; N6-C7-C8-C9 29°; C7-C8-C9-C10 64°; C8-C9-C10-C11 174°; C9-C10-C11-C12 51°; C10 on C11 axial; C16 on C15 equatorial; C19 on C20 equatorial; O14 on C15 equatorial; C11 on C20 equatorial	0.00
2	H21-O1-C2-C3 -180°; N6-C7-C8-C9 3°; C7-C8-C9-C10 -180°; C8-C9-C10-C11 175°; C9-C10-C11-C12 57°	5.85
3	H21-O1-C2-C3 1°; N6-C7-C8-C9 112°; C7-C8-C9-C10 -84°; C8-C9-C10-C11 57°; C9-C10-C11-C12 59°	5.96
4	H21-O1-C2-C3 178°; N6-C7-C8-C9 98°; C7-C8-C9-C10 179°; C8-C9-C10-C11 176°; C9-C10-C11-C12 65°	6.28
5	H21-O1-C2-C3 -1°; N6-C7-C8-C9 8°; C7-C8-C9-C10 -179°; C8-C9-C10-C11 -177°; C9-C10-C11-C12 169°	6.60

Oc1ccnc(OCCCl)c1:

conformer	shape	energy above the lowest (kcal/mol)
1	H12-O1-C2-C3 180°; N5-C6-O7-C8 -5°; C6-O7-C8-C9 82°; O7-C8-C9-Cl10 174°	0.00
2	H12-O1-C2-C3 179°; N5-C6-O7-C8 -1°; C6-O7-C8-C9 -78°; O7-C8-C9-Cl10 -62°	0.23
3	H12-O1-C2-C3 0°; N5-C6-O7-C8 5°; C6-O7-C8-C9 -82°; O7-C8-C9-Cl10 -175°	0.26
4	H12-O1-C2-C3 180°; N5-C6-O7-C8 0°; C6-O7-C8-C9 180°; O7-C8-C9-Cl10 180°	0.44
5	H12-O1-C2-C3 180°; N5-C6-O7-C8 -3°; C6-O7-C8-C9 -180°; O7-C8-C9-Cl10 68°	0.47